# Bonds broken and formed (calculated, gas phase, 298.15 K, bond dissociation enthalpies in kJ/mol, machine-learned potential, ±2 kJ/mol)

CC(=O)Nc1cncc(C=O)c1 + ammonia, N → methylamine, CN + O=CNc1cncc(C=O)c1; broken C-C in CC(=O)Nc1cncc(C=O)c1 372.5, N-H in ammonia, N 448.6; formed C-N in methylamine, CN 352.4, C-H in O=CNc1cncc(C=O)c1 395.9; ΔH 821.1 - 748.3 = 72.8 kJ/mol

CC(=O)Nc1cncc(Cl)c1 + chlorine, ClCl → O=C(CCl)Nc1cncc(Cl)c1 + hydrogen chloride, Cl; broken C-H in CC(=O)Nc1cncc(Cl)c1 410.1, Cl-Cl in chlorine, ClCl 242.0; formed C-Cl in O=C(CCl)Nc1cncc(Cl)c1 332.2, H-Cl in hydrogen chloride, Cl 431.1; ΔH 652.1 - 763.3 = -111.2 kJ/mol

CC(=O)Oc1cncc(-c2ccccc2)c1 + chlorine, ClCl → CC(=O)Oc1cncc(-c2ccccc2Cl)c1 + hydrogen chloride, Cl; broken C-H in CC(=O)Oc1cncc(-c2ccccc2)c1 472.9, Cl-Cl in chlorine, ClCl 242.0; formed C-Cl in CC(=O)Oc1cncc(-c2ccccc2Cl)c1 399.0, H-Cl in hydrogen chloride, Cl 431.1; ΔH 714.9 - 830.1 = -115.2 kJ/mol

CC(=O)Oc1cncc(C#N)c1 + hydrogen chloride, Cl → acetyl chloride, CC(=O)Cl + N#Cc1cncc(O)c1; broken C-O in CC(=O)Oc1cncc(C#N)c1 329.7, Cl-H in hydrogen chloride, Cl 431.1; formed C-Cl in acetyl chloride, CC(=O)Cl 352.4, O-H in N#Cc1cncc(O)c1 379.7; ΔH 760.8 - 732.1 = 28.7 kJ/mol